**Reaction energies (calculated, isolated molecules, 298.15 K, machine-learned potential, ±3 kJ/mol)**

{"reaction": "CC(=O)NCSC(=O)COC(C)=O + chlorine (ClCl) = CC(=O)NC(Cl)SC(=O)COC(C)=O + hydrogen chloride (Cl)", "type": "chlorination of a saturated carbon", "heat_of_reaction_kj_per_mol": -90.1, "gibbs_energy_of_reaction_kj_per_mol": -91.5}